Relaxed molecules: calculated positions (Å); atoms in no particular order

atom x y z
C1 3.87 -0.17 -1.11
H2 6.38 -0.14 -3.17
C3 -3.11 0.09 0.68
H4 -5.28 0.32 1.98
C5 -4.17 -0.59 -1.67
C6 -0.38 -0.57 1.76
C7 0.01 0.16 0.70
H8 -3.60 -0.14 -2.49
H9 -4.16 -1.67 -1.79
H10 0.26 -1.31 2.21
C11 -3.52 0.58 3.08
H12 2.37 -0.63 1.88
H13 5.09 1.08 -3.15
H14 4.73 -0.60 -3.62
H15 -0.69 0.82 0.21
O16 -1.57 -0.54 2.40
H17 -1.98 1.39 1.86
H18 -5.20 -0.25 -1.75
H19 0.70 0.75 -1.81
C20 2.79 0.29 -1.84
H21 -5.49 0.63 3.79
C22 1.54 0.40 -1.23
H23 4.57 -0.84 0.79
C24 -4.84 0.50 2.94
C25 3.71 -0.51 0.23
O26 5.13 -0.31 -1.61
C27 -2.52 0.44 1.97
C28 1.35 0.05 0.11
C29 -3.60 -0.21 -0.39
C30 5.33 0.03 -2.96
H31 -3.07 0.75 4.05
C32 2.47 -0.39 0.83
H33 2.89 0.57 -2.88

SMILES: C=C[C@H](C#CC)O/C=C/c1ccc(OC)cc1

atom x y z
C1 0.26 -0.14 -0.48
C2 -0.38 0.90 -1.05
H3 1.48 -1.73 1.21
O4 -2.36 2.07 1.59
N5 0.58 -1.43 1.54
C6 -1.55 1.37 1.03
C7 1.16 -1.04 -1.26
H8 -1.73 2.41 -0.73
H9 -0.25 1.17 -2.08
H10 0.80 -2.07 -1.32
H11 0.42 -1.46 2.53
N12 -1.24 1.64 -0.32
F13 1.32 -0.57 -2.52
F14 2.40 -1.09 -0.69
C15 -0.03 -0.38 0.92
N16 -0.88 0.33 1.62

SMILES: Nc1nc(=O)[nH]cc1C(F)F

atom x y z
H1 1.77 -2.01 -0.35
O2 -1.54 0.48 1.05
H3 0.90 -2.32 -1.87
N4 -1.85 -0.07 -1.69
C5 0.04 -0.79 -0.65
H6 -0.47 2.17 2.65
N7 -0.62 -0.12 -1.76
C8 -0.36 0.75 1.09
H9 1.05 1.26 2.59
C10 1.23 -1.55 -1.17
N11 -2.97 0.04 -1.76
H12 1.89 -0.86 -1.70
O13 0.56 0.17 0.28
H14 -0.66 -1.44 -0.12
H15 0.75 2.53 1.41
C16 0.28 1.74 2.00

SMILES: CC(=O)O[C@H](C)N=[N+]=[N-]

atom x y z
F1 0.13 1.53 -2.43
O2 0.77 0.62 0.99
H3 2.34 0.59 2.25
H4 -1.55 1.29 0.22
C5 0.30 0.40 -0.33
C6 2.16 0.43 1.19
N7 -1.40 -2.09 -0.02
C8 -1.71 -0.81 0.63
H9 1.82 1.53 -1.36
H10 -1.64 0.29 -1.22
H11 2.76 1.15 0.62
C12 0.75 1.58 -1.19
C13 -1.22 0.35 -0.22
O14 0.84 -0.75 -0.90
H15 -1.20 -0.79 1.59
H16 0.25 -1.49 -0.64
H17 0.47 2.51 -0.71
H18 -2.78 -0.68 0.83
H19 2.47 -0.58 0.90
H20 -1.56 -2.86 0.62
H21 -2.01 -2.24 -0.81

SMILES: CO[C@](O)(CF)CCN

atom x y z
Cl1 -0.75 3.82 -0.48
C2 1.68 -1.65 0.29
H3 -2.66 0.79 -1.29
C4 0.15 -0.34 1.63
C5 1.02 -1.22 -0.86
N6 2.73 -2.54 0.21
C7 -2.31 1.58 -0.63
C8 -1.66 1.01 0.63
C9 -1.39 2.46 -1.43
H10 3.35 -2.57 0.99
H11 1.74 -1.53 2.44
H12 -0.20 0.01 2.59
H13 -0.55 -0.04 -1.68
H14 -3.15 2.19 -0.29
C15 -0.07 -0.36 -0.77
O16 -1.09 2.33 -2.57
O17 -2.11 1.31 1.72
C18 -0.51 0.09 0.48
H19 3.20 -2.59 -0.68
H20 1.35 -1.56 -1.83
C21 1.23 -1.20 1.54

SMILES: Nc1ccc(C(=O)CC(=O)Cl)cc1

atom x y z
H1 2.53 -1.20 2.94
O2 -1.31 -1.29 -0.61
C3 0.95 -0.44 1.75
H4 0.53 -1.75 -1.48
C5 2.18 -0.89 1.97
H6 0.22 -0.36 2.54
O7 -0.98 1.09 -1.03
O8 -1.84 0.31 1.28
H9 -0.68 -1.02 -2.57
H10 0.28 2.61 -0.37
H11 -0.89 -2.69 -2.01
C12 -0.75 2.47 -0.71
F13 3.08 -0.99 0.98
P14 -0.99 0.05 0.13
H15 -1.44 2.79 0.07
H16 -0.92 3.03 -1.62
C17 -0.53 -1.71 -1.74
O18 0.57 -0.02 0.49

SMILES: COP(=O)(OC)O/C=C\F

atom x y z
H1 -2.33 -1.12 -1.71
N2 0.46 -0.57 1.27
C3 1.27 0.01 0.48
H4 -0.85 1.13 1.43
H5 2.36 3.16 -0.39
C6 -1.95 -2.47 0.97
C7 -0.81 0.04 1.58
H8 -0.93 -2.76 0.73
H9 0.26 1.88 -0.08
H10 -1.61 0.46 -1.39
H11 -0.64 -1.01 -1.18
P12 -2.25 -0.69 0.66
H13 -1.02 -0.14 2.64
H14 3.34 1.66 -0.05
H15 -2.65 -3.05 0.37
H16 1.27 1.99 -2.34
C17 2.43 2.09 -0.45
C18 1.78 1.39 -1.60
H19 2.21 -0.52 0.28
C20 -1.63 -0.58 -1.06
H21 2.25 0.50 -1.98
C22 1.15 1.31 -0.22
H23 -2.14 -2.69 2.02

SMILES: CP(C)C/N=C\C1CC1

atom x y z
H1 -2.00 0.00 0.13
C2 1.26 2.32 -0.43
C3 -1.12 -1.75 1.13
C4 1.43 -0.42 -0.03
C5 -2.33 -2.01 1.91
C6 -3.51 -2.26 1.31
C7 2.50 1.69 -0.42
H8 -0.85 2.05 -0.25
C9 0.11 1.55 -0.24
C10 -1.22 -1.98 -0.40
H11 4.66 4.06 -0.94
C12 -1.09 -0.58 0.17
H13 -0.33 -2.35 -0.90
H14 1.52 -1.49 0.13
C15 -2.51 -2.43 -0.90
C16 2.58 0.32 -0.22
C17 3.63 3.73 -0.82
H18 -2.57 -2.75 -1.94
H19 1.17 3.38 -0.59
H20 3.07 3.97 -1.72
C21 -3.61 -2.48 -0.12
H22 -4.56 -2.79 -0.53
H23 -4.40 -2.42 1.92
H24 3.55 -0.15 -0.21
H25 3.19 4.24 0.03
O26 3.69 2.34 -0.60
H27 -2.25 -2.00 2.98
H28 -0.17 -1.97 1.60
C29 0.16 0.18 -0.03

SMILES: COc1ccc([C@@H]2[C@H]3C=CC=C[C@H]32)cc1